## Snake of single atoms of Cl, Na and O, Na4Cl4O4, calculated

Start (Å):
O (0.00, 0.08, -0.01); Na (1.09, 1.90, -0.08); Cl (3.04, 3.03, 0.04); O (4.70, 1.71, 0.05); Na (6.01, -0.22, -0.04); Cl (7.18, -2.20, 0.05); O (9.24, -3.00, -0.01); Na (10.68, -1.32, 0.04); Cl (11.94, 0.63, -0.02); O (13.18, 2.38, -0.05); Na (15.15, 2.69, -0.00); Cl (16.67, 1.11, -0.05)

Relaxed: Na4Cl4O4
Energy released: 183 kcal/mol, ±2%

Relaxed positions (Å):
O 5.09 -1.63 1.20
Na 5.06 0.78 1.17
Cl 5.24 3.31 0.01
O 6.09 2.71 1.36
Na 7.89 2.17 0.17
Cl 7.07 -0.46 0.01
O 8.28 -2.77 -1.00
Na 9.69 -0.79 -0.43
Cl 10.03 1.97 -1.92
O 10.01 1.57 -0.27
Na 12.21 1.23 -0.23
Cl 12.20 -1.26 -0.15

Heated to 2200 K, 1.5 ps at each temperature: Na4Cl4O2 and 2 O


## Stick-man of single atoms of C, Cl and Mg, C7Cl6Mg6

Start (Å):
C (2.07, -0.02, 0.01); Cl (1.02, 1.67, 0.01); Mg (-0.97, 1.78, 0.09); C (-1.94, -0.09, 0.05); Cl (-0.89, -1.67, -0.06); Mg (0.93, -1.56, 0.06); C (-0.02, -3.98, 0.08); Cl (-0.03, -5.99, 0.11); Mg (0.13, -7.89, 0.01); C (-4.66, -2.27, -0.04); Cl (-2.73, -2.98, 0.04); Mg (2.81, -2.47, -0.01); C (4.63, -1.56, 0.09); Cl (-3.41, -13.15, -0.00); Mg (-2.33, -11.61, 0.03); C (-1.34, -10.22, 0.03); Cl (1.37, -10.10, 0.01); Mg (2.36, -11.78, 0.08); C (3.21, -13.31, 0.10)

Relaxed: C6Cl5Mg6 and CCl
Energy released: 759 kcal/mol, ±2%

Heated to 2200 K, 1.5 ps at each temperature: C7Cl6Mg6


## Stick-man of single atoms of C, H, N and O, C3H6N4O6

Start (Å):
H (1.13, 0.08, 0.03); H (0.58, 0.98, -0.05); H (-0.74, 0.90, -0.15); H (-1.07, 0.03, -0.09); H (-0.62, -1.00, 0.06); H (0.60, -1.03, 0.02); C (-0.02, -2.31, -0.03); C (0.07, -3.43, 0.03); C (-0.10, -4.61, -0.02); N (-2.81, -1.40, 0.05); N (-1.52, -1.78, -0.08); N (1.61, -1.53, -0.07); N (2.70, -0.85, 0.00); O (-1.88, -7.69, -0.02); O (-1.43, -6.92, 0.03); O (-0.86, -6.10, -0.00); O (0.83, -5.96, -0.00); O (1.39, -6.93, 0.04); O (1.97, -7.67, -0.03)

Relaxed: C3H2N2O2, 2 H2, N2 and 2 O2
Energy released: 6023 kJ/mol, ±2%

Relaxed positions (Å):
H (-0.18, 1.04, 0.02); H (-0.22, 0.97, 0.76); H (-3.22, 0.52, 0.31); H (-3.55, -0.14, 0.26); H (-1.46, -1.07, 0.08); H (0.76, -1.50, -0.06); C (0.12, -2.38, -0.12); C (0.60, -3.62, -0.28); C (1.77, -4.16, -0.40); N (-2.32, -2.85, -0.03); N (-1.21, -2.04, -0.01); N (3.35, -1.30, -0.03); N (4.42, -1.55, -0.01); O (-3.87, -6.95, -0.36); O (-3.81, -6.63, 0.80); O (-2.08, -4.03, -0.13); O (2.71, -4.85, -0.53); O (3.75, -7.78, -0.25); O (4.25, -8.88, -0.27)

Heated to 2200 K, 1.5 ps at each temperature: C3H2NO, 2 H2 (hydrogen), NO, N2 (nitrogen) and 2 O2 (oxygen)


## Stick-man of single atoms of S and Zn, Zn10S9

Start (Å):
S (2.20, -0.05, 0.00); S (1.15, 2.02, 0.02); Zn (-1.16, 2.00, 0.00); Zn (-2.27, 0.01, 0.07); S (-1.16, -2.00, 0.00); Zn (1.18, -1.99, 0.06); S (0.11, -4.47, 0.02); S (-0.08, -6.68, -0.04); Zn (0.04, -8.96, -0.14); Zn (-5.23, -3.85, -0.03); S (-3.06, -4.16, -0.02); S (3.19, -3.25, 0.09); Zn (5.25, -2.31, -0.05); Zn (-3.78, -14.98, 0.01); S (-2.69, -13.32, -0.20); Zn (-1.64, -11.59, -0.09); S (1.70, -11.60, 0.00); Zn (2.66, -13.47, -0.01); Zn (3.75, -15.05, 0.05)

Relaxed: Zn10S9
Energy released: 1449 kJ/mol, ±2%

Relaxed positions (Å):
S -0.71 -4.19 0.41
S 0.05 -2.99 -1.16
Zn -1.80 -3.75 -2.47
Zn -3.97 -3.93 -1.38
S -1.77 -6.16 -2.82
Zn 0.11 -6.62 -1.58
S -1.78 -8.43 1.17
S -2.01 -6.61 2.19
Zn 0.28 -6.10 1.59
Zn -2.77 -5.43 0.33
S -3.48 -6.47 -1.62
S 0.07 -8.13 0.23
Zn 1.60 -4.70 -1.61
Zn 2.81 -6.97 -0.89
S 3.77 -4.53 -0.85
Zn 3.09 -4.91 1.16
S 2.15 -5.88 2.82
Zn 2.94 -8.18 1.31
Zn 1.60 -9.74 2.91

Heated to 2200 K, 1.5 ps at each temperature: Zn7S9 and 3 Zn


## Tree of single atoms of O, O12

Start (Å):
O (-0.07, 0.07, 0.02); O (-0.09, 1.38, -0.02); O (0.09, 2.82, -0.04); O (0.11, 4.12, -0.08); O (-0.10, 5.58, 0.05); O (0.03, 6.90, 0.02); O (-2.86, 2.97, 0.00); O (-1.52, 2.60, -0.04); O (1.49, 2.44, -0.08); O (2.97, 2.87, 0.12); O (-1.92, 5.42, 0.02); O (1.97, 5.47, -0.01)

Relaxed: O3, 4 O2 (oxygen) and O
Energy released: 19.9 eV, ±2%

Relaxed positions (Å):
O -0.16 -1.20 -0.01
O -0.17 0.01 -0.05
O 0.25 2.94 -0.07
O 0.23 4.15 -0.06
O -0.52 7.05 0.18
O -0.18 8.28 0.15
O -3.88 2.61 -0.01
O -2.73 2.23 -0.05
O 3.03 1.43 -0.20
O 3.43 2.56 -0.06
O -1.76 6.80 0.15
O 2.57 5.78 0.02


## Wheel of single atoms of Br and K, K12Br14

Start (Å):
K (7.95, 2.94, 0.04); Br (6.54, 5.46, 0.01); K (4.38, 7.66, 0.02); K (1.49, 8.44, -0.14); Br (-1.45, 8.36, 0.04); Br (-4.37, 7.54, 0.02); Br (-6.64, 5.47, 0.07); K (-8.01, 2.90, 0.02); K (-8.81, 0.07, 0.07); K (-8.02, -3.01, 0.08); Br (-6.69, -5.52, -0.12); Br (-4.43, -7.68, 0.01); K (-1.49, -8.46, -0.04); Br (1.37, -8.38, 0.03); Br (4.39, -7.61, 0.04); Br (6.63, -5.52, 0.09); Br (7.95, -2.93, 0.04); Br (-5.85, -0.00, 0.17); K (-2.83, 0.10, 0.04); K (-0.10, -0.03, -0.04); Br (2.95, -0.01, 0.02); K (5.80, -0.04, -0.03); K (-0.08, -5.80, 0.14); Br (-0.10, -2.83, -0.00); K (0.09, 2.88, 0.03); Br (0.04, 5.95, -0.04)

Relaxed: K12Br14
Energy released: 24.3 eV, ±2%